Conformers of CC(=O)NCC=C=COC(F)(F)F (computed, gas phase, atoms numbered as in the SMILES, hydrogens last, ±0.4 kJ/mol)

conformer	shape	energy above the lowest (kJ/mol)
1	C1-C2-N4-C5 -172°; C2-N4-C5-C6 90°; N4-C5-C6-C7 -5°; C7-C8-O9-C10 -11°; C8-O9-C10-F11 -177°	0.00
2	C1-C2-N4-C5 -174°; C2-N4-C5-C6 79°; N4-C5-C6-C7 114°; C7-C8-O9-C10 4°; C8-O9-C10-F11 -63°	2.24
3	C1-C2-N4-C5 -176°; C2-N4-C5-C6 78°; N4-C5-C6-C7 119°; C7-C8-O9-C10 151°; C8-O9-C10-F11 61°	4.25
4	C1-C2-N4-C5 -178°; C2-N4-C5-C6 79°; N4-C5-C6-C7 120°; C7-C8-O9-C10 149°; C8-O9-C10-F11 60°	4.55
5	C1-C2-N4-C5 -175°; C2-N4-C5-C6 75°; N4-C5-C6-C7 121°; C7-C8-O9-C10 -153°; C8-O9-C10-F11 -61°	5.32